# Computed conformers (gas phase, atoms numbered as in the SMILES, hydrogens last, machine-learned potential, ±0.1 kcal/mol)

## C=C[C@H](C=O)N/C=C\c1ccc(C#N)cc1

| conformer | shape | energy above the lowest (kcal/mol) |
| --- | --- | --- |
| 1 | C1-C2-C3-C4 -109°; C2-C3-C4-O5 -128°; C2-C3-N6-C7 -76°; C3-N6-C7-C8 -161°; C7-C8-C9-C10 -28° | 0.00 |
| 2 | C1-C2-C3-C4 115°; C2-C3-C4-O5 -130°; C2-C3-N6-C7 -80°; C3-N6-C7-C8 -162°; C7-C8-C9-C10 -28° | 0.26 |
| 3 | C1-C2-C3-C4 -109°; C2-C3-C4-O5 -115°; C2-C3-N6-C7 -50°; C3-N6-C7-C8 163°; C7-C8-C9-C10 30° | 0.51 |
| 4 | C1-C2-C3-C4 111°; C2-C3-C4-O5 -119°; C2-C3-N6-C7 -62°; C3-N6-C7-C8 168°; C7-C8-C9-C10 -153° | 0.88 |

## C=C[C@H](C=O)N/C=C/c1ccc(F)cc1

| conformer | shape | energy above the lowest (kcal/mol) |
| --- | --- | --- |
| 1 | C1-C2-C3-C4 118°; C2-C3-C4-O5 -131°; C2-C3-N6-C7 -84°; C3-N6-C7-C8 16°; C7-C8-C9-C10 163° | 0.00 |
| 2 | C1-C2-C3-C4 -97°; C2-C3-C4-O5 -127°; C2-C3-N6-C7 -83°; C3-N6-C7-C8 15°; C7-C8-C9-C10 20° | 0.08 |
| 3 | C1-C2-C3-C4 -109°; C2-C3-C4-O5 -130°; C2-C3-N6-C7 -77°; C3-N6-C7-C8 -151°; C7-C8-C9-C10 -164° | 1.69 |
| 4 | C1-C2-C3-C4 115°; C2-C3-C4-O5 -131°; C2-C3-N6-C7 -82°; C3-N6-C7-C8 -152°; C7-C8-C9-C10 20° | 1.95 |
| 5 | C1-C2-C3-C4 19°; C2-C3-C4-O5 -125°; C2-C3-N6-C7 -87°; C3-N6-C7-C8 15°; C7-C8-C9-C10 -162° | 2.91 |

## C=C[C@H](C=O)N/C=C\c1ccc(F)cc1

| conformer | shape | energy above the lowest (kcal/mol) |
| --- | --- | --- |
| 1 | C1-C2-C3-C4 -108°; C2-C3-C4-O5 -129°; C2-C3-N6-C7 -75°; C3-N6-C7-C8 -158°; C7-C8-C9-C10 151° | 0.00 |
| 2 | C1-C2-C3-C4 116°; C2-C3-C4-O5 -131°; C2-C3-N6-C7 -81°; C3-N6-C7-C8 -159°; C7-C8-C9-C10 -32° | 0.24 |
| 3 | C1-C2-C3-C4 -107°; C2-C3-C4-O5 -114°; C2-C3-N6-C7 -51°; C3-N6-C7-C8 159°; C7-C8-C9-C10 -149° | 0.60 |
| 4 | C1-C2-C3-C4 -107°; C2-C3-C4-O5 -115°; C2-C3-N6-C7 -41°; C3-N6-C7-C8 -37°; C7-C8-C9-C10 -39° | 0.67 |
| 5 | C1-C2-C3-C4 128°; C2-C3-C4-O5 -120°; C2-C3-N6-C7 -143°; C3-N6-C7-C8 -152°; C7-C8-C9-C10 147° | 2.16 |

## C=C[C@H](C=O)N/C=C/c1ccco1

| conformer | shape | energy above the lowest (kcal/mol) |
| --- | --- | --- |
| 1 | C1-C2-C3-C4 118°; C2-C3-C4-O5 -131°; C2-C3-N6-C7 -85°; C3-N6-C7-C8 17°; C7-C8-C9-C10 178° | 0.00 |
| 2 | C1-C2-C3-C4 -98°; C2-C3-C4-O5 -127°; C2-C3-N6-C7 -82°; C3-N6-C7-C8 14°; C7-C8-C9-C10 -179° | 0.11 |
| 3 | C1-C2-C3-C4 -98°; C2-C3-C4-O5 -128°; C2-C3-N6-C7 -82°; C3-N6-C7-C8 14°; C7-C8-C9-C10 -9° | 1.50 |
| 4 | C1-C2-C3-C4 -111°; C2-C3-C4-O5 -129°; C2-C3-N6-C7 -75°; C3-N6-C7-C8 -156°; C7-C8-C9-C10 179° | 1.88 |
| 5 | C1-C2-C3-C4 -113°; C2-C3-C4-O5 100°; C2-C3-N6-C7 -168°; C3-N6-C7-C8 -12°; C7-C8-C9-C10 179° | 2.26 |